Reaction enthalpies from bond strengths, computed (gas phase, 298.15 K, bond dissociation enthalpies in kJ/mol, machine-learned potential, ±2 kJ/mol)

CCC=C=CCF + [H][H] -> CC=C=CCC + F; broken C-F in CCC=C=CCF 414.5, H-H in [H][H] 435.4; formed C-H in CC=C=CCC 371.4, F-H in F 570.3; ΔH 849.9 - 941.7 = -91.8 kJ/mol

CCC=C=Cc1ccncc1 + F -> FC=C=Cc1ccncc1 + CC; broken C-C in CCC=C=Cc1ccncc1 309.4, F-H in F 570.3; formed C-F in FC=C=Cc1ccncc1 384.3, C-H in CC 422.8; ΔH 879.7 - 807.1 = 72.6 kJ/mol

CN(C)CC=C=CCCO + [H][H] -> CC=C=CCN(C)C + CO; broken C-C in CN(C)CC=C=CCCO 325.2, H-H in [H][H] 435.4; formed C-H in CC=C=CCN(C)C 372.7, C-H in CO 401.6; ΔH 760.6 - 774.3 = -13.7 kJ/mol